## Tautomeric equilibria (computed, isolated molecules, 298.15 K, machine-learned potential, ±0.3 kcal/mol)

tautomer A,tautomer B,ΔH (A to B) (kcal/mol),ΔG (A to B) (kcal/mol)
C=COCC(=C)NC(C)=O,C=COCC(=C)N=C(C)O,10.8,11.1
C=COCC(=C)NC(C)=O,C=COCC(=C)NC(=C)O,24.1,24.8
C=COCC(=C)NC(C)=O,C=COCC(C)=NC(=C)O,21.4,22.0
C=COCC(=C)NC(C)=O,C=COCC(C)=NC(C)=O,3.0,2.9
C=COCC(=C)O,C=COCC(C)=O,-11.2,-11.6
C=COCC(=C)O,C=COC=C(C)O,-3.3,-3.6
C=COCC(=C)OC(C)=O,C=COCC(=C)OC(=C)O,25.2,25.0
C=COCC(=C)S,C=COCC(C)=S,-2.5,-2.2
C=COCC(=C)S,C=COC=C(C)S,-3.5,-3.7
C=COCC(=C)c1ccc(N)cc1,C=COCC(C)=C1C=CC(=N)C=C1,17.1,16.3
CB(C)CC(=O)O,CB(C)C=C(O)O,16.4,17.7
CB(C)CC(C)=O,C=C(O)CB(C)C,12.2,12.7
CB(C)CC(C)=O,CB(C)C=C(C)O,4.9,6.1
CB(C)CC(N)=O,CB(C)CC(=N)O,11.3,11.7
CB(C)CC(N)=O,CB(C)C=C(N)O,12.0,13.6